Imine formation with methylamine with CN by substituent (computed, gas phase, 298.15 K, machine-learned potential, ±2 kJ/mol):

substituent: molecule | product | reaction enthalpy (kJ/mol)
methyl: CC(=O)CC(=O)S | CN=C(C)CC(=O)S + O | -9
H: O=CCC(=O)S | CN=CCC(=O)S + O | -26
chloromethyl: O=C(S)CC(=O)CCl | CN=C(CCl)CC(=O)S + O | -10
allyl: C=CCC(=O)CC(=O)S | C=CCC(CC(=O)S)=NC + O | -7
cyano: N#CC(=O)CC(=O)S | CN=C(C#N)CC(=O)S + O | -41
phenyl: O=C(S)CC(=O)c1ccccc1 | CN=C(CC(=O)S)c1ccccc1 + O | 1